Dissociation curves (calculated, gas phase, molecules kept rigid in the shapes that they have in contact, zero with the same shapes far apart, ±0.4 kJ/mol)

**O=C=CCS and pyrrole, c1cc[nH]c1, S···N**

distance (Å)  energy (kJ/mol)
3.13          -13
3.33          -23
3.53          -25
3.73          -24
3.93          -21
4.23          -16
4.53          -12
5.03          -7
5.53          -4
6.53          -2
7.53          -1
9.53          0

**CC[C@@H]1CS1 and dimethylamine, CNC, S···H**

distance (Å)  energy (kJ/mol)
2.24          -11
2.44          -19
2.64          -21
2.84          -20
3.04          -18
3.34          -14
3.64          -10
4.14          -6
4.64          -4
5.64          -2
6.64          -1
8.64          0

**C=C/C=C/C=C and phenol, Oc1ccccc1, C···O**

distance (Å)  energy (kJ/mol)
2.82          -12
3.02          -19
3.22          -21
3.42          -20
3.62          -18
3.92          -14
4.22          -11
4.72          -7
5.22          -4
6.22          -2
7.22          -1
9.22          0

**hydroxide, [OH-] and cyclopentane, C1CCCC1, O···C**

distance (Å)  energy (kJ/mol)
2.63          -39
2.83          -53
3.03          -56
3.23          -54
3.43          -50
3.73          -41
4.03          -33
4.53          -22
5.03          -15
6.03          -8
7.03          -4
9.03          -2

**C=CCNC=C and benzonitrile, N#Cc1ccccc1, C···C**

distance (Å)  energy (kJ/mol)
3.27          -17
3.47          -22
3.67          -24
3.87          -23
4.07          -21
4.37          -18
4.67          -14
5.17          -10
5.67          -6
6.67          -3
7.67          -1
9.67          0

**O=CC#[N+][O-] and pyridine, c1ccncc1, C···N**

distance (Å)  energy (kJ/mol)
2.35          -16
2.55          -25
2.75          -27
2.95          -26
3.15          -23
3.45          -18
3.75          -14
4.25          -9
4.75          -6
5.75          -3
6.75          -1
8.75          0